Conformers (calculated, gas phase, atoms numbered as in the SMILES, hydrogens last, from a machine-learned potential, ±0.1 kcal/mol)

N#C[C@@H]1CCCC[C@@H](C=O)[C@H]1C[C@H]1CC[C@@]23CCCS[C@@H]2OC[C@H]13:

conformer: shape, relative energy (kcal/mol)
- 1: C7-C8-C9-O10 -5°; C8-C11-C12-C13 -170°; C11-C12-C13-C14 65°; C15 on C16 axial; C24 on C16 equatorial; O22 on C21 axial, 0.00
- 2: C7-C8-C9-O10 0°; C8-C11-C12-C13 -169°; C11-C12-C13-C14 65°; C15 on C16 axial; C24 on C16 equatorial; O22 on C21 axial, 1.75
- 3: C7-C8-C9-O10 112°; C8-C11-C12-C13 -50°; C11-C12-C13-C14 -176°; C15 on C16 axial; C24 on C16 equatorial; O22 on C21 axial, 1.79
- 4: C7-C8-C9-O10 0°; C8-C11-C12-C13 -158°; C11-C12-C13-C14 154°; C15 on C16 axial; C24 on C16 equatorial; O22 on C21 axial, 3.42
- 5: C7-C8-C9-O10 115°; C8-C11-C12-C13 -55°; C11-C12-C13-C14 89°; C15 on C16 axial; C24 on C16 equatorial; O22 on C21 axial, 3.53

N#C[C@@H]1CCCC[C@H](CO)C1:

- 1: C7-C8-C9-O10 168°; C8-C9-O10-H24 175°, 0.00
- 2: C7-C8-C9-O10 172°; C8-C9-O10-H24 -70°, 0.40
- 3: C7-C8-C9-O10 63°; C8-C9-O10-H24 -177°, 0.58
- 4: C7-C8-C9-O10 57°; C8-C9-O10-H24 -70°, 0.85
- 5: C7-C8-C9-O10 53°; C8-C9-O10-H24 69°, 1.12

N#C[C@@H]1CCCC[C@@H]1/C=C\[C@@]12CCCC[C@H]1OC[C@@H]2C(F)(F)F:

- 1: C7-C8-C9-C10 126°; C9-C10-C11-C12 64°; C18-C19-C20-F21 177°; C2 on C3 axial; C9 on C8 equatorial; C10 on C11 axial; C19 on C11 equatorial; O17 on C16 equatorial, 0.00
- 2: C7-C8-C9-C10 115°; C9-C10-C11-C12 68°; C18-C19-C20-F21 177°; C2 on C3 equatorial; C9 on C8 axial; C10 on C11 axial; C19 on C11 equatorial; O17 on C16 equatorial, 1.71
- 3: C7-C8-C9-C10 101°; C9-C10-C11-C12 32°; C18-C19-C20-F21 59°; C2 on C3 axial; C9 on C8 equatorial; C10 on C11 axial; C19 on C11 equatorial; O17 on C16 equatorial, 2.81
- 4: C7-C8-C9-C10 125°; C9-C10-C11-C12 -142°; C18-C19-C20-F21 -60°; C2 on C3 axial; C9 on C8 equatorial; C10 on C11 axial; C19 on C11 equatorial; O17 on C16 equatorial, 3.06
- 5: C7-C8-C9-C10 120°; C9-C10-C11-C12 -169°; C18-C19-C20-F21 -60°; C2 on C3 axial; C9 on C8 equatorial; C10 on C11 axial; C19 on C11 equatorial; O17 on C16 equatorial, 4.16

N#C[C@@H]1CCCC[C@@H]1/C=C\[C@@]12CCCC[C@H]1OC[C@H]2C(F)(F)F:

- 1: C7-C8-C9-C10 132°; C9-C10-C11-C12 43°; C18-C19-C20-F21 58°, 0.00
- 2: C7-C8-C9-C10 121°; C9-C10-C11-C12 43°; C18-C19-C20-F21 -66°, 0.74
- 3: C7-C8-C9-C10 112°; C9-C10-C11-C12 27°; C18-C19-C20-F21 52°, 0.75
- 4: C7-C8-C9-C10 125°; C9-C10-C11-C12 -143°; C18-C19-C20-F21 51°, 1.57

N#C[C@@H]1CCCC[C@H]1/N=C\c1cccc2nnncc12:

- 1: C7-C8-N9-C10 -124°; N9-C10-C11-C12 62°; C2 on C3 equatorial; N9 on C8 equatorial, 0.00
- 2: C7-C8-N9-C10 -100°; N9-C10-C11-C12 -84°; C2 on C3 axial; N9 on C8 axial, 2.23
- 3: C7-C8-N9-C10 -94°; N9-C10-C11-C12 -75°; C2 on C3 axial; N9 on C8 axial, 2.25
- 4: C7-C8-N9-C10 -119°; N9-C10-C11-C12 -74°; C2 on C3 axial; N9 on C8 axial, 2.32

N#C[C@@H]1CCCC[C@@H]1S(N)(=O)=O:

- 1: C7-C8-S9-N10 -50°; C8-S9-N10-H23 129°; C2 on C3 axial; S9 on C8 equatorial, 0.00
- 2: C7-C8-S9-N10 157°; C8-S9-N10-H23 97°; C2 on C3 equatorial; S9 on C8 axial, 2.19
- 3: C7-C8-S9-N10 68°; C8-S9-N10-H23 -119°; C2 on C3 axial; S9 on C8 equatorial, 2.26
- 4: C7-C8-S9-N10 61°; C8-S9-N10-H23 -119°; C2 on C3 equatorial; S9 on C8 axial, 5.70
- 5: C7-C8-S9-N10 -101°; C8-S9-N10-H23 -103°; C2 on C3 equatorial; S9 on C8 axial, 5.99